## Calculated conformers (isolated molecules, atoms numbered as in the SMILES, hydrogens last, machine-learned potential, ±0.1 kcal/mol)

### C[C@@](CNO)(CC(F)F)[C@@H]1[C@@H]([N+](=O)[O-])[C@@H]1C(F)(F)F

conformer: shape, relative energy (kcal/mol)
1: C1-C2-C3-N4 174°; C2-C3-N4-O5 168°; C3-N4-O5-H26 -124°; C1-C2-C6-C7 -58°; C2-C6-C7-F8 175°, 0.00
2: C1-C2-C3-N4 -56°; C2-C3-N4-O5 95°; C3-N4-O5-H26 -134°; C1-C2-C6-C7 70°; C2-C6-C7-F8 74°, 0.63
3: C1-C2-C3-N4 173°; C2-C3-N4-O5 62°; C3-N4-O5-H26 125°; C1-C2-C6-C7 62°; C2-C6-C7-F8 -76°, 0.98
4: C1-C2-C3-N4 180°; C2-C3-N4-O5 175°; C3-N4-O5-H26 -117°; C1-C2-C6-C7 -69°; C2-C6-C7-F8 52°, 1.10
5: C1-C2-C3-N4 177°; C2-C3-N4-O5 -179°; C3-N4-O5-H26 -119°; C1-C2-C6-C7 43°; C2-C6-C7-F8 -179°, 1.23

### C[C@@](CNO)(CC(F)F)[C@@H]1[C@H]([N+](=O)[O-])[C@@H]1C(F)(F)F

1: C1-C2-C3-N4 64°; C2-C3-N4-O5 178°; C3-N4-O5-H26 -130°; C1-C2-C6-C7 -159°; C2-C6-C7-F8 179°, 0.00
2: C1-C2-C3-N4 176°; C2-C3-N4-O5 87°; C3-N4-O5-H26 -131°; C1-C2-C6-C7 -47°; C2-C6-C7-F8 68°, 0.02
3: C1-C2-C3-N4 -77°; C2-C3-N4-O5 83°; C3-N4-O5-H26 -114°; C1-C2-C6-C7 177°; C2-C6-C7-F8 169°; hydrogen bond O5-H···O13 1.99 Å, 0.05
4: C1-C2-C3-N4 -166°; C2-C3-N4-O5 -52°; C3-N4-O5-H26 -131°; C1-C2-C6-C7 -77°; C2-C6-C7-F8 178°, 0.86
5: C1-C2-C3-N4 71°; C2-C3-N4-O5 93°; C3-N4-O5-H26 -135°; C1-C2-C6-C7 -41°; C2-C6-C7-F8 -155°, 1.08

### C[C@@](CNO)(CC(F)F)[C@@H]1[C@H]([N+](=O)[O-])[C@H]1C(F)(F)F

1: C1-C2-C3-N4 -80°; C2-C3-N4-O5 85°; C3-N4-O5-H26 -127°; C1-C2-C6-C7 56°; C2-C6-C7-F8 -71°; hydrogen bond O5-H···O13 2.04 Å, 0.00
2: C1-C2-C3-N4 -161°; C2-C3-N4-O5 -75°; C3-N4-O5-H26 132°; C1-C2-C6-C7 -77°; C2-C6-C7-F8 174°, 0.43
3: C1-C2-C3-N4 -168°; C2-C3-N4-O5 -154°; C3-N4-O5-H26 107°; C1-C2-C6-C7 -167°; C2-C6-C7-F8 -164°, 0.91
4: C1-C2-C3-N4 -61°; C2-C3-N4-O5 -174°; C3-N4-O5-H26 108°; C1-C2-C6-C7 -71°; C2-C6-C7-F8 177°, 1.18
5: C1-C2-C3-N4 81°; C2-C3-N4-O5 -53°; C3-N4-O5-H26 -124°; C1-C2-C6-C7 174°; C2-C6-C7-F8 51°, 2.13

### C[C@@](CNO)(CC(F)F)[C@H]1[C@@H]([N+](=O)[O-])[C@@H]1C(F)(F)F

1: C1-C2-C3-N4 -63°; C2-C3-N4-O5 -93°; C3-N4-O5-H26 133°; C1-C2-C6-C7 162°; C2-C6-C7-F8 174°, 0.00
2: C1-C2-C3-N4 175°; C2-C3-N4-O5 169°; C3-N4-O5-H26 -123°; C1-C2-C6-C7 -59°; C2-C6-C7-F8 175°, 0.79
3: C1-C2-C3-N4 -65°; C2-C3-N4-O5 -93°; C3-N4-O5-H26 131°; C1-C2-C6-C7 -75°; C2-C6-C7-F8 180°, 1.49
4: C1-C2-C3-N4 -44°; C2-C3-N4-O5 -170°; C3-N4-O5-H26 110°; C1-C2-C6-C7 176°; C2-C6-C7-F8 177°; hydrogen bond O5-H···O13 2.19 Å, 2.15
5: C1-C2-C3-N4 64°; C2-C3-N4-O5 -177°; C3-N4-O5-H26 125°; C1-C2-C6-C7 74°; C2-C6-C7-F8 -167°, 2.20

### CC(C)(C)/C=C/CCN

1: C1-C2-C5-C6 -119°; C5-C6-C7-C8 114°; C6-C7-C8-N9 -67°; C7-C8-N9-H25 58°, 0.00
2: C1-C2-C5-C6 122°; C5-C6-C7-C8 116°; C6-C7-C8-N9 178°; C7-C8-N9-H25 59°, 0.75
3: C1-C2-C5-C6 0°; C5-C6-C7-C8 -116°; C6-C7-C8-N9 -177°; C7-C8-N9-H25 -65°, 0.82
4: C1-C2-C5-C6 121°; C5-C6-C7-C8 111°; C6-C7-C8-N9 62°; C7-C8-N9-H25 173°, 0.89
5: C1-C2-C5-C6 0°; C5-C6-C7-C8 114°; C6-C7-C8-N9 61°; C7-C8-N9-H25 56°, 1.08

### CC(C)(C)/C=C\CCN

1: C1-C2-C5-C6 178°; C5-C6-C7-C8 123°; C6-C7-C8-N9 -68°; C7-C8-N9-H25 58°, 0.00
2: C1-C2-C5-C6 179°; C5-C6-C7-C8 123°; C6-C7-C8-N9 -64°; C7-C8-N9-H25 -63°, 0.39
3: C1-C2-C5-C6 63°; C5-C6-C7-C8 116°; C6-C7-C8-N9 179°; C7-C8-N9-H25 178°, 0.74
4: C1-C2-C5-C6 68°; C5-C6-C7-C8 106°; C6-C7-C8-N9 175°; C7-C8-N9-H25 65°, 0.81
5: C1-C2-C5-C6 -174°; C5-C6-C7-C8 107°; C6-C7-C8-N9 58°; C7-C8-N9-H25 172°, 0.99